**Binding of pairs of molecules (computed, gas phase, best geometry found, against the relaxed molecules far apart, ±0.4 kJ/mol)**

pair: energy gained on contact (kJ/mol)
S=CC1CC1 with c1ccoc1 (furan): 15.5
O=CCS with O (water): 22.7
C=CC(=C)Br with Cl (hydrogen chloride): 13.0
C=C(S)C1CC1 with Br (hydrogen bromide): 19.5